**Enthalpies of isomers (calculated, isolated molecules, 298.15 K)**

**C6H8O4 (±0.2 kcal/mol)**

isomer: enthalpy above the lowest of these (kcal/mol)
- COC(=O)[C@@H](O)/C=C\C=O: 3.2
- COC(=O)[C@@H](O)/C=C/C=O: 0.0

**C10H18 (±0.5 kcal/mol)**

- C[C@@H]1CCCC[C@@H]2C[C@@H]2C1: 6.5
- CC[C@@H]1C[C@H]2CCCC[C@@H]12: 0.0